## Computed bond lengths and angles (gas phase, atoms numbered as in the SMILES, hydrogens last)

### CCNc1cccc(OC(C)=O)c1

{"bond": "C1-C2", "length_angstrom": 1.515}
{"bond": "C2-N3", "length_angstrom": 1.451}
{"bond": "N3-C4", "length_angstrom": 1.388}
{"bond": "C4:C5", "length_angstrom": 1.403}
{"bond": "C5:C6", "length_angstrom": 1.383}
{"bond": "C6:C7", "length_angstrom": 1.394}
{"bond": "C7:C8", "length_angstrom": 1.381}
{"bond": "C8-O9", "length_angstrom": 1.395}
{"bond": "O9-C10", "length_angstrom": 1.360}
{"bond": "C10-C11", "length_angstrom": 1.499}
{"bond": "C10=O12", "length_angstrom": 1.199}
{"bond": "C8:C13", "length_angstrom": 1.387}
{"bond": "C13:C4", "length_angstrom": 1.396}

{"angle": "C1-C2-N3", "value_degrees": 109.7}
{"angle": "C2-N3-C4", "value_degrees": 120.2}
{"angle": "N3-C4-C5", "value_degrees": 119.5}
{"angle": "N3-C4-C13", "value_degrees": 121.5}
{"angle": "C5-C4-C13", "value_degrees": 118.9}
{"angle": "C4-C5-C6", "value_degrees": 120.6}
{"angle": "C5-C6-C7", "value_degrees": 120.9}
{"angle": "C6-C7-C8", "value_degrees": 117.9}
{"angle": "C7-C8-O9", "value_degrees": 117.2}
{"angle": "C7-C8-C13", "value_degrees": 122.6}
{"angle": "O9-C8-C13", "value_degrees": 120.1}
{"angle": "C8-O9-C10", "value_degrees": 118.4}
{"angle": "O9-C10-C11", "value_degrees": 109.7}
{"angle": "O9-C10-O12", "value_degrees": 124.3}

### CN(C)[C@]1(C)CN(/C=N\[C@H]2Cc3nnncc3N2)c2cnccc21

{"bond": "C1-N2", "length_angstrom": 1.457}
{"bond": "N2-C3", "length_angstrom": 1.459}
{"bond": "N2-C4", "length_angstrom": 1.477}
{"bond": "C4-C5", "length_angstrom": 1.522}
{"bond": "C4-C6", "length_angstrom": 1.552}
{"bond": "C6-N7", "length_angstrom": 1.469}
{"bond": "N7-C8", "length_angstrom": 1.374}
{"bond": "C8=N9", "length_angstrom": 1.276}
{"bond": "N9-C10", "length_angstrom": 1.450}
{"bond": "C10-C11", "length_angstrom": 1.550}
{"bond": "C11-C12", "length_angstrom": 1.499}
{"bond": "C12:N13", "length_angstrom": 1.312}
{"bond": "N13:N14", "length_angstrom": 1.347}
{"bond": "N14:N15", "length_angstrom": 1.311}
{"bond": "N15:C16", "length_angstrom": 1.345}
{"bond": "C16:C17", "length_angstrom": 1.376}
{"bond": "C17-N18", "length_angstrom": 1.376}
{"bond": "N7-C19", "length_angstrom": 1.401}
{"bond": "C19:C20", "length_angstrom": 1.389}
{"bond": "C20:N21", "length_angstrom": 1.337}
{"bond": "N21:C22", "length_angstrom": 1.334}
{"bond": "C22:C23", "length_angstrom": 1.397}
{"bond": "C23:C24", "length_angstrom": 1.382}
{"bond": "C24-C4", "length_angstrom": 1.519}
{"bond": "N18-C10", "length_angstrom": 1.475}
{"bond": "C24:C19", "length_angstrom": 1.390}
{"bond": "C17:C12", "length_angstrom": 1.394}

{"angle": "C1-N2-C3", "value_degrees": 108.4}
{"angle": "C1-N2-C4", "value_degrees": 114.3}
{"angle": "C3-N2-C4", "value_degrees": 113.3}
{"angle": "N2-C4-C5", "value_degrees": 110.6}
{"angle": "N2-C4-C6", "value_degrees": 108.4}
{"angle": "N2-C4-C24", "value_degrees": 113.2}
{"angle": "C5-C4-C6", "value_degrees": 110.1}
{"angle": "C5-C4-C24", "value_degrees": 112.4}
{"angle": "C6-C4-C24", "value_degrees": 101.7}
{"angle": "C4-C6-N7", "value_degrees": 106.0}
{"angle": "C6-N7-C8", "value_degrees": 126.5}
{"angle": "C6-N7-C19", "value_degrees": 109.1}
{"angle": "C8-N7-C19", "value_degrees": 122.2}
{"angle": "N7-C8-N9", "value_degrees": 130.6}